Bonds broken and formed (computed, gas phase, 298.15 K, bond dissociation enthalpies in kcal/mol, from a machine-learned potential, ±0.6 kcal/mol)

CC(=O)OC1CCCC(CN)C1 + C -> CC(C)=O + NCC1CCCC(O)C1: ΔH 15.6 kcal/mol
  broken: C-O in CC(=O)OC1CCCC(CN)C1 101.0, C-H in C 104.7
  formed: C-C in CC(C)=O 84.2, O-H in NCC1CCCC(O)C1 105.9